## Bond strengths, calculated (isolated molecules, 298.15 K, machine-learned potential, ±0.5 kcal/mol)

### NC=CC(=O)CCO

| bond | radicals formed | bond dissociation enthalpy (kcal/mol) |
| --- | --- | --- |
| C-C | [CH2]C(=O)C=CN + [CH2]O | 83.5 |
| C-C | NC=C[C]=O + [CH2]CO | 88.7 |
| C-H | NC=CC(=O)[CH]CO + hydrogen atom ([H]) | 93.3 |
| C-H | NC=CC(=O)C[CH]O + hydrogen atom ([H]) | 94.2 |
| C-O | [CH2]CC(=O)C=CN + hydroxyl radical ([OH]) | 96.7 |
| N-H | [NH]C=CC(=O)CCO + hydrogen atom ([H]) | 97.4 |
| O-H | NC=CC(=O)CC[O] + hydrogen atom ([H]) | 108.0 |
| C-C | [CH]=CN + O=[C]CCO | 108.5 |
| C-H | N[C]=CC(=O)CCO + hydrogen atom ([H]) | 109.1 |
| C-N | amino radical ([NH2]) + [CH]=CC(=O)CCO | 112.4 |
| C-H | NC=[C]C(=O)CCO + hydrogen atom ([H]) | 115.6 |

### NCC(=O)C=CCF

| bond | radicals formed | bond dissociation enthalpy (kcal/mol) |
| --- | --- | --- |
| C-H | N[CH]C(=O)C=CCF + hydrogen atom ([H]) | 74.4 |
| C-C | [CH2]N + O=[C]C=CCF | 77.5 |
| C-N | amino radical ([NH2]) + [CH2]C(=O)C=CCF | 80.2 |
| C-H | NCC(=O)C=C[CH]F + hydrogen atom ([H]) | 81.1 |
| C-F | [CH2]C=CC(=O)CN + fluorine atom ([F]) | 94.4 |
| C-C | NC[C]=O + [CH]=CCF | 96.7 |
| N-H | [NH]CC(=O)C=CCF + hydrogen atom ([H]) | 100.3 |
| C-C | [CH]=CC(=O)CN + [CH2]F | 102.3 |
| C-H | NCC(=O)C=[C]CF + hydrogen atom ([H]) | 110.0 |
| C-H | NCC(=O)[C]=CCF + hydrogen atom ([H]) | 110.6 |

### NCC=CC(=O)CC(N)=O

| bond | radicals formed | bond dissociation enthalpy (kcal/mol) |
| --- | --- | --- |
| C-N | amino radical ([NH2]) + [CH2]C=CC(=O)CC(N)=O | 68.8 |
| C-H | N[CH]C=CC(=O)CC(N)=O + hydrogen atom ([H]) | 71.1 |
| C-C | NCC=C[C]=O + [CH2]C(N)=O | 80.9 |
| C-C | [CH2]C(=O)C=CCN + N[C]=O | 82.3 |
| C-H | NCC=CC(=O)[CH]C(N)=O + hydrogen atom ([H]) | 90.4 |
| C-C | [CH2]N + [CH]=CC(=O)CC(N)=O | 94.5 |
| C-C | [CH]=CCN + NC(=O)C[C]=O | 98.5 |
| N-H | [NH]CC=CC(=O)CC(N)=O + hydrogen atom ([H]) | 101.2 |
| C-N | NCC=CC(=O)C[C]=O + amino radical ([NH2]) | 101.5 |
| C-H | NC[C]=CC(=O)CC(N)=O + hydrogen atom ([H]) | 108.8 |
| C-H | NCC=[C]C(=O)CC(N)=O + hydrogen atom ([H]) | 109.6 |
| N-H | [NH]C(=O)CC(=O)C=CCN + hydrogen atom ([H]) | 114.0 |

### NCCC(=O)C=CC(=O)O

| bond | radicals formed | bond dissociation enthalpy (kcal/mol) |
| --- | --- | --- |
| C-C | [CH2]CN + O=[C]C=CC(=O)O | 75.5 |
| C-C | [CH2]N + [CH2]C(=O)C=CC(=O)O | 77.3 |
| C-N | amino radical ([NH2]) + [CH2]CC(=O)C=CC(=O)O | 86.7 |
| C-H | N[CH]CC(=O)C=CC(=O)O + hydrogen atom ([H]) | 91.9 |
| C-H | NC[CH]C(=O)C=CC(=O)O + hydrogen atom ([H]) | 92.2 |
| C-C | NCC[C]=O + [CH]=CC(=O)O | 96.1 |
| N-H | [NH]CCC(=O)C=CC(=O)O + hydrogen atom ([H]) | 101.0 |
| C-C | [CH]=CC(=O)CCN + O=[C]O | 102.7 |
| C-H | NCCC(=O)[C]=CC(=O)O + hydrogen atom ([H]) | 109.5 |
| C-O | NCCC(=O)C=C[C]=O + hydroxyl radical ([OH]) | 109.5 |
| O-H | NCCC(=O)C=CC([O])=O + hydrogen atom ([H]) | 110.2 |
| C-H | NCCC(=O)C=[C]C(=O)O + hydrogen atom ([H]) | 112.3 |

### NCCC(=O)C=CCCl

| bond | radicals formed | bond dissociation enthalpy (kcal/mol) |
| --- | --- | --- |
| C-Cl | [CH2]C=CC(=O)CCN + chlorine atom ([Cl]) | 66.4 |
| C-C | [CH2]N + [CH2]C(=O)C=CCCl | 77.5 |
| C-H | NCCC(=O)C=C[CH]Cl + hydrogen atom ([H]) | 80.6 |
| C-C | [CH2]CN + O=[C]C=CCCl | 85.6 |
| C-N | amino radical ([NH2]) + [CH2]CC(=O)C=CCCl | 86.5 |
| C-H | N[CH]CC(=O)C=CCCl + hydrogen atom ([H]) | 91.8 |
| C-H | NC[CH]C(=O)C=CCCl + hydrogen atom ([H]) | 92.8 |
| C-C | NCC[C]=O + [CH]=CCCl | 96.8 |
| C-C | [CH]=CC(=O)CCN + [CH2]Cl | 98.7 |
| N-H | [NH]CCC(=O)C=CCCl + hydrogen atom ([H]) | 100.8 |
| C-H | NCCC(=O)C=[C]CCl + hydrogen atom ([H]) | 109.7 |
| C-H | NCCC(=O)[C]=CCCl + hydrogen atom ([H]) | 109.9 |

### NCCC(=O)C=CF

| bond | radicals formed | bond dissociation enthalpy (kcal/mol) |
| --- | --- | --- |
| C-C | [CH2]N + [CH2]C(=O)C=CF | 77.9 |
| C-C | [CH2]CN + O=[C]C=CF | 85.3 |
| C-N | amino radical ([NH2]) + [CH2]CC(=O)C=CF | 86.7 |
| C-H | N[CH]CC(=O)C=CF + hydrogen atom ([H]) | 92.0 |
| C-H | NC[CH]C(=O)C=CF + hydrogen atom ([H]) | 93.2 |
| C-C | NCC[C]=O + [CH]=CF | 99.8 |
| N-H | [NH]CCC(=O)C=CF + hydrogen atom ([H]) | 100.9 |
| C-H | NCCC(=O)C=[C]F + hydrogen atom ([H]) | 112.3 |
| C-H | NCCC(=O)[C]=CF + hydrogen atom ([H]) | 114.1 |
| C-F | [CH]=CC(=O)CCN + fluorine atom ([F]) | 123.5 |

### Nc1ccc(CC(=O)C=CCF)cc1

| bond | radicals formed | bond dissociation enthalpy (kcal/mol) |
| --- | --- | --- |
| C-C | [CH2]c1ccc(N)cc1 + O=[C]C=CCF | 71.0 |
| C-H | Nc1ccc([CH]C(=O)C=CCF)cc1 + hydrogen atom ([H]) | 80.3 |
| C-H | Nc1ccc(CC(=O)C=C[CH]F)cc1 + hydrogen atom ([H]) | 80.9 |
| N-H | [NH]c1ccc(CC(=O)C=CCF)cc1 + hydrogen atom ([H]) | 90.7 |
| C-F | [CH2]C=CC(=O)Cc1ccc(N)cc1 + fluorine atom ([F]) | 94.3 |
| C-C | Nc1ccc(C[C]=O)cc1 + [CH]=CCF | 97.3 |
| C-C | Nc1cc[c]cc1 + [CH2]C(=O)C=CCF | 97.4 |
| C-C | [CH]=CC(=O)Cc1ccc(N)cc1 + [CH2]F | 102.5 |
| C-N | amino radical ([NH2]) + O=C(C=CCF)Cc1cc[c]cc1 | 104.4 |
| C-H | Nc1ccc(CC(=O)C=[C]CF)cc1 + hydrogen atom ([H]) | 110.0 |
| C-H | Nc1ccc(CC(=O)[C]=CCF)cc1 + hydrogen atom ([H]) | 110.2 |
| C-H | Nc1c[c]c(CC(=O)C=CCF)cc1 + hydrogen atom ([H]) | 112.6 |
| C-H | Nc1[c]cc(CC(=O)C=CCF)cc1 + hydrogen atom ([H]) | 113.2 |

### O=C(C=CC(F)F)CBr

| bond | radicals formed | bond dissociation enthalpy (kcal/mol) |
| --- | --- | --- |
| C-Br | [CH2]C(=O)C=CC(F)F + bromine atom ([Br]) | 61.5 |
| C-C | O=[C]C=CC(F)F + [CH2]Br | 81.5 |
| C-H | O=C(C=C[C](F)F)CBr + hydrogen atom ([H]) | 83.8 |
| C-H | O=C([CH]Br)C=CC(F)F + hydrogen atom ([H]) | 90.8 |
| C-C | O=[C]CBr + [CH]=CC(F)F | 94.2 |
| C-F | O=C(C=C[CH]F)CBr + fluorine atom ([F]) | 99.1 |
| C-C | [CH]=CC(=O)CBr + F[CH]F | 103.4 |
| C-H | O=C([C]=CC(F)F)CBr + hydrogen atom ([H]) | 109.1 |
| C-H | O=C(C=[C]C(F)F)CBr + hydrogen atom ([H]) | 112.4 |